Computed positions (Å), relaxed molecules. Atoms in no particular order

| atom | x (Å) | y (Å) | z (Å) |
| --- | --- | --- | --- |
| C1 | 0.733 | -1.798 | 3.218 |
| C2 | -0.019 | 1.134 | -2.057 |
| H3 | -1.096 | 1.148 | -0.124 |
| C4 | 0.866 | 0.527 | 0.204 |
| H5 | -2.148 | 1.668 | -3.724 |
| H6 | 1.841 | 0.327 | -0.232 |
| O7 | 0.153 | -2.091 | 1.933 |
| C8 | 1.198 | -1.120 | 2.016 |
| H9 | 2.135 | -1.435 | 1.570 |
| H10 | 1.322 | -2.604 | 3.636 |
| C11 | -0.132 | 0.943 | -0.572 |
| C12 | -1.947 | 0.615 | -3.572 |
| H13 | 0.078 | -1.269 | 3.895 |
| O14 | -0.538 | 0.530 | 2.191 |
| H15 | -2.591 | -0.092 | -4.074 |
| H16 | -0.266 | 2.165 | -2.319 |
| C17 | -0.942 | 0.210 | -2.799 |
| H18 | -1.064 | -0.237 | 1.935 |
| C19 | 0.754 | 0.293 | 1.688 |
| H20 | 1.421 | 0.985 | 2.210 |
| H21 | 1.014 | 0.954 | -2.365 |
| H22 | -0.768 | -0.850 | -2.659 |

Bonds of each atom but hydrogen, with their lengths:
C1: O7 1.440, C8 1.456, H10 1.082, H13 1.080
C2: C11 1.501, H16 1.092, C17 1.502, H21 1.093
C4: H6 1.087, C11 1.331, C19 1.507
O7: C1 1.440, C8 1.429
C8: C1 1.456, O7 1.429, H9 1.084, C19 1.517
C11: C2 1.501, H3 1.083, C4 1.331
C12: H5 1.083, H15 1.080, C17 1.331
O14: H18 0.965, C19 1.407
C17: C2 1.502, C12 1.331, H22 1.083
C19: C4 1.507, C8 1.517, O14 1.407, H20 1.094

Double bonds: C4=C11, C12=C17

SMILES: C=CC/C=C/[C@@H](O)[C@H]1CO1

Atoms in the order of the SMILES: C12, C17, C2, C11, C4, C19, O14, C8, C1, O7

| atom | x (Å) | y (Å) | z (Å) |
| --- | --- | --- | --- |
| H1 | -0.743 | 0.862 | -1.315 |
| C2 | -0.405 | -1.241 | -1.079 |
| H3 | 2.818 | 1.912 | 1.651 |
| N4 | 1.460 | 1.080 | 2.949 |
| C5 | 1.143 | 1.120 | 0.567 |
| C6 | 1.867 | 1.402 | 1.718 |
| N7 | -0.741 | -1.026 | -3.426 |
| O8 | 0.215 | -0.291 | -3.371 |
| H9 | 0.657 | -1.231 | -1.309 |
| H10 | -1.937 | 0.039 | -0.307 |
| H11 | -0.035 | 0.200 | 4.049 |
| O12 | -1.419 | -1.326 | -4.365 |
| C13 | -0.512 | 0.129 | 1.955 |
| C14 | 0.286 | 0.454 | 3.047 |
| C15 | -0.083 | 0.468 | 0.677 |
| O16 | -1.152 | -1.654 | -2.237 |
| H17 | 1.526 | 1.413 | -0.402 |
| H18 | -0.610 | -2.038 | -0.367 |
| H19 | -1.458 | -0.374 | 2.107 |
| C20 | -0.876 | 0.103 | -0.545 |

Bonds of each atom but hydrogen, with their lengths:
C2: H9 1.087, O16 1.439, H18 1.088, C20 1.521
N4: C6 1.336, C14 1.334
C5: C6 1.389, C15 1.393, H17 1.082
C6: H3 1.081, N4 1.336, C5 1.389
N7: O8 1.207, O12 1.196, O16 1.406
O8: N7 1.207
O12: N7 1.196
C13: C14 1.391, C15 1.390, H19 1.082
C14: N4 1.334, H11 1.082, C13 1.391
C15: C5 1.393, C13 1.390, C20 1.502
O16: C2 1.439, N7 1.406
C20: H1 1.089, C2 1.521, H10 1.089, C15 1.502

Double bond: N7=O12
Aromatic bonds: N4:C6, N4:C14, C5:C6, C5:C15, C13:C14, C13:C15

SMILES: O=[N+]([O-])OCCc1ccncc1

Atoms in the order of the SMILES: O12, N7, O8, O16, C2, C20, C15, C5, C6, N4, C14, C13